# Electron affinities of radicals, calculated (gas phase, 298.15 K, ±0.5 kcal/mol)

radical,anion,electron affinity (kcal/mol)
C#C[C]1CC(OC)OC1=O,C#C[C-]1CC(OC)OC1=O,50.3
C#CC1C[C](S(C)(=O)=O)OC1=O,C#CC1C[C-](S(C)(=O)=O)OC1=O,56.4
C#C[C]1CC([N+](=O)[O-])OC1=O,C#C[C-]1CC([N+](=O)[O-])OC1=O,62.0
C#C[C]1CC(S(C)(=O)=O)OC1=O,C#C[C-]1CC(S(C)(=O)=O)OC1=O,62.0
C#CC1CC(S([CH2])(=O)=O)OC1=O,C#CC1CC(S([CH2-])(=O)=O)OC1=O,66.1
[C]#CC1CC(OC)OC1=O,[C-]#CC1CC(OC)OC1=O,78.0
[C]#CC1CC(S(C)(=O)=O)OC1=O,[C-]#CC1CC(S(C)(=O)=O)OC1=O,84.4
[C]#CC1CC([N+](=O)[O-])OC1=O,[C-]#CC1CC([N+](=O)[O-])OC1=O,86.0
[C]#CC1CC([N+](=O)[O-])C(=O)O1,[C-]#CC1CC([N+](=O)[O-])C(=O)O1,92.2